**Conformers, computed (gas phase, atoms numbered as in the SMILES, hydrogens last, ±0.4 kJ/mol)**

NC[C@H](CO)Cc1ccco1

conformer	shape	relative energy (kJ/mol)
1	H12-N1-C2-C3 -165°; N1-C2-C3-C4 65°; C2-C3-C4-O5 -68°; C3-C4-O5-H19 43°; C2-C3-C6-C7 -52°; hydrogen bond O5-H···N1 1.98 Å	0.0
2	H12-N1-C2-C3 172°; N1-C2-C3-C4 -61°; C2-C3-C4-O5 68°; C3-C4-O5-H19 -47°; C2-C3-C6-C7 -173°; hydrogen bond O5-H···N1 1.97 Å	4.7
3	H12-N1-C2-C3 66°; N1-C2-C3-C4 -63°; C2-C3-C4-O5 -65°; C3-C4-O5-H19 -82°; C2-C3-C6-C7 174°	12.1
4	H12-N1-C2-C3 -76°; N1-C2-C3-C4 -174°; C2-C3-C4-O5 -175°; C3-C4-O5-H19 81°; C2-C3-C6-C7 66°	13.8
5	H12-N1-C2-C3 53°; N1-C2-C3-C4 -177°; C2-C3-C4-O5 -69°; C3-C4-O5-H19 -82°; C2-C3-C6-C7 174°	14.3

O=C(CCO)[C@H](O)F

conformer	shape	relative energy (kJ/mol)
1	O1-C2-C3-C4 -4°; C2-C3-C4-O5 64°; C3-C4-O5-H13 -69°; O1-C2-C6-O7 8°; C2-C6-O7-H15 -20°; hydrogen bond O5-H···O1 2.25 Å; hydrogen bond O7-H···O1 2.06 Å	0.0
2	O1-C2-C3-C4 135°; C2-C3-C4-O5 -46°; C3-C4-O5-H13 -61°; O1-C2-C6-O7 -93°; C2-C6-O7-H15 -36°; hydrogen bond O7-H···O5 1.86 Å	5.7
3	O1-C2-C3-C4 -143°; C2-C3-C4-O5 52°; C3-C4-O5-H13 69°; O1-C2-C6-O7 2°; C2-C6-O7-H15 -16°; hydrogen bond O7-H···O1 2.04 Å	6.7
4	O1-C2-C3-C4 -141°; C2-C3-C4-O5 -79°; C3-C4-O5-H13 163°; O1-C2-C6-O7 -132°; C2-C6-O7-H15 -59°; hydrogen bond O7-H···O5 1.81 Å	8.2

CC(=O)N[C@]12C[C@H](C)CCS[C@H]1[C@@H](C)C[C@H]2O

conformer	shape	relative energy (kJ/mol)
1	C1-C2-N4-C5 174°; C2-N4-C5-C6 -71°; C15-C16-O17-H40 -173°; hydrogen bond O17-H···O3 1.92 Å	0.0
2	C1-C2-N4-C5 176°; C2-N4-C5-C6 -76°; C15-C16-O17-H40 174°; hydrogen bond O17-H···O3 1.80 Å	2.2
3	C1-C2-N4-C5 175°; C2-N4-C5-C6 -68°; C15-C16-O17-H40 -172°; hydrogen bond O17-H···O3 2.05 Å	7.6
4	C1-C2-N4-C5 171°; C2-N4-C5-C6 -72°; C15-C16-O17-H40 -178°; hydrogen bond O17-H···O3 1.87 Å	13.8
5	C1-C2-N4-C5 -176°; C2-N4-C5-C6 68°; C15-C16-O17-H40 61°	15.4

CC(=O)N[C@]12C[C@H](C)CCS[C@H]1[C@@H](C)C[C@@H]2O

conformer	shape	relative energy (kJ/mol)
1	C1-C2-N4-C5 -172°; C2-N4-C5-C6 65°; C15-C16-O17-H40 67°	0.0
2	C1-C2-N4-C5 -175°; C2-N4-C5-C6 66°; C15-C16-O17-H40 65°	0.3
3	C1-C2-N4-C5 174°; C2-N4-C5-C6 -56°; C15-C16-O17-H40 -175°; hydrogen bond O17-H···O3 1.91 Å	7.1
4	C1-C2-N4-C5 174°; C2-N4-C5-C6 -56°; C15-C16-O17-H40 -169°; hydrogen bond O17-H···O3 1.87 Å	10.4
5	C1-C2-N4-C5 178°; C2-N4-C5-C6 109°; C15-C16-O17-H40 65°	12.0

CC(=O)N[C@]12C[C@H](C)CCS[C@@H]1[C@@H](C)C[C@@H]2O

conformer	shape	relative energy (kJ/mol)
1	C1-C2-N4-C5 169°; C2-N4-C5-C6 -62°; C15-C16-O17-H40 -91°; hydrogen bond O17-H···O3 1.74 Å	0.0
2	C1-C2-N4-C5 176°; C2-N4-C5-C6 -66°; C15-C16-O17-H40 175°; hydrogen bond O17-H···O3 1.97 Å	1.4
3	C1-C2-N4-C5 165°; C2-N4-C5-C6 -59°; C15-C16-O17-H40 -93°; hydrogen bond O17-H···O3 1.75 Å	2.5
4	C1-C2-N4-C5 171°; C2-N4-C5-C6 -58°; C15-C16-O17-H40 -97°; hydrogen bond O17-H···O3 1.75 Å	11.5

CN[C@]1(/N=C/CNc2cnnnc2)CC[C@]2(C(F)F)OCC[C@H]2C1

conformer	shape	relative energy (kJ/mol)
1	C1-N2-C3-N4 -67°; N2-C3-N4-C5 -14°; N4-C5-C6-N7 1°; C5-C6-N7-C8 -178°; C6-N7-C8-C9 -2°; N2 on C3 axial; N4 on C3 equatorial; C17 on C16 axial; O20 on C16 equatorial; C22 on C23 equatorial	0.0
2	C1-N2-C3-N4 81°; N2-C3-N4-C5 14°; N4-C5-C6-N7 1°; C5-C6-N7-C8 -177°; C6-N7-C8-C9 178°; N2 on C3 axial; N4 on C3 equatorial; C17 on C16 axial; O20 on C16 equatorial; C22 on C23 equatorial	1.0
3	C1-N2-C3-N4 -60°; N2-C3-N4-C5 -119°; N4-C5-C6-N7 -3°; C5-C6-N7-C8 167°; C6-N7-C8-C9 -170°; N2 on C3 axial; N4 on C3 equatorial; C17 on C16 axial; O20 on C16 equatorial; C22 on C23 equatorial	6.3
4	C1-N2-C3-N4 -66°; N2-C3-N4-C5 -15°; N4-C5-C6-N7 6°; C5-C6-N7-C8 64°; C6-N7-C8-C9 -163°; N2 on C3 axial; N4 on C3 equatorial; C17 on C16 axial; O20 on C16 equatorial; C22 on C23 equatorial	7.0
5	C1-N2-C3-N4 -61°; N2-C3-N4-C5 -177°; N4-C5-C6-N7 -4°; C5-C6-N7-C8 -63°; C6-N7-C8-C9 -22°; N2 on C3 axial; N4 on C3 equatorial; C17 on C16 axial; O20 on C16 equatorial; C22 on C23 equatorial	11.0